## Enthalpies of isomers, computed (gas phase, 298.15 K)

### C11H12F3N (±1 kJ/mol)

isomer: ΔH relative to the lowest isomer listed (kJ/mol)
FC(F)(F)C/C=N\CCc1ccccc1: 10
FC(F)(F)C/C=N/CCc1ccccc1: 0

### C7H15BrN4P2 (±1 kJ/mol)

CC[C@@H](Br)[P@](C)c1nnn(P(C)C)n1: 0
CC[C@@H](Br)[P@@](C)c1nnn(P(C)C)n1: 0

### C16H27N3 (±1.2 kJ/mol)

C=C[C@@H]1CCC[C@@]2(N)NCC[C@]2(/C=N\C2CCC2)C1: 31
C=C[C@@H]1CCC[C@@]2(N)NCC[C@@]2(/C=N\C2CCC2)C1: 30
C=C[C@@H]1CCC[C@]2(N)NCC[C@@]2(/C=N/C2CCC2)C1: 1
C=C[C@@H]1CCC[C@@]2(N)NCC[C@@]2(/C=N/C2CCC2)C1: 0

### C11H12O (±2 kJ/mol)

COC1=C[C@@H](c2ccccc2)C1: 38
OC1=C[C@@H](Cc2ccccc2)C1: 0